**Vibrations of CS[C@@H](C)Oc1cc(NC(=O)[C@H]2CCNC2)nnc1OC(F)(F)F, C13H17F3N4O3S, calculated (isolated molecules, harmonic)**

Harmonic vibrations (cm^-1): 23, 29, 30, 39, 46, 63, 66, 72, 82, 94, 101, 138, 158, 170, 189, 198, 216, 238, 256, 265, 296, 317, 327, 374, 391, 412, 432, 438, 476, 494, 508, 558, 576, 600, 624, 641, 662, 671, 684, 712, 721, 743, 756, 781, 786, 838, 847, 866, 895, 902, 912, 919, 934, 940, 957, 974, 982, 1001, 1029, 1038, 1046, 1070, 1094, 1104, 1132, 1148, 1178, 1192, 1212, 1224, 1230, 1247, 1250, 1264, 1270, 1290, 1302, 1311, 1312, 1316, 1320, 1355, 1358, 1358, 1399, 1417, 1438, 1457, 1474, 1479, 1491, 1495, 1503, 1510, 1516, 1534, 1564, 1614, 1628, 1749, 2985, 2993, 3057, 3058, 3063, 3077, 3099, 3107, 3124, 3135, 3138, 3149, 3154, 3159, 3266, 3399, 3549
Zero-point energy: 197.1 kcal/mol
Entropy at 298.15 K (vibrations below 60 cm^-1 counted as 60): 682.0 J/(mol K)
Rotational constants (GHz): 0.333, 0.122, 0.098